Geometry and vibrations of NC(=O)OB(O)c1nncs1, C3H4BN3O3S, computed (isolated molecules, Å, at the energy minimum):

Harmonic vibrations (cm^-1): 39, 68, 90, 91, 188, 193, 240, 259, 366, 463, 494, 585, 586, 628, 653, 680, 756, 782, 790, 836, 840, 894, 921, 1035, 1091, 1117, 1133, 1248, 1352, 1380, 1415, 1435, 1500, 1623, 1790, 3245, 3621, 3635, 3776
Zero-point energy: 250 kJ/mol
Entropy at 298.15 K (vibrations below 60 cm^-1 counted as 60): 427.8 J/(mol K)
Rotational constants (GHz): 2.566, 0.516, 0.430

15
NC(=O)OB(O)c1nncs1 C3H4BN3O3S
O -2.16 0.63 -2.01
H -4.15 0.67 -0.46
C 3.40 -0.70 1.47
O -1.08 0.15 -0.06
H -3.19 0.30 0.95
S 3.00 -0.40 -0.16
C 1.36 -0.26 0.36
N 1.21 -0.43 1.65
N 2.38 -0.69 2.29
C -2.17 0.43 -0.81
O 0.46 0.23 -1.93
H -0.37 0.43 -2.41
B 0.19 0.06 -0.63
H 4.40 -0.89 1.79
N -3.27 0.47 -0.03